# Computed vibrations (gas phase, harmonic)

## CC(=O)N(OCCC[C@H]1CCCC[C@H]1C)c1snc(N(C)C)c1O, C17H29N3O3S

Frequencies (harmonic, cm-1): 12, 15, 20, 46, 55, 69, 85, 96, 102, 104, 122, 148, 157, 160, 196, 202, 222, 229, 234, 240, 264, 272, 295, 303, 314, 319, 334, 350, 356, 379, 386, 392, 405, 434, 470, 505, 533, 549, 559, 572, 582, 596, 610, 640, 700, 744, 749, 764, 782, 818, 835, 853, 857, 867, 897, 914, 922, 936, 952, 995, 1001, 1005, 1023, 1030, 1051, 1059, 1074, 1078, 1084, 1088, 1114, 1118, 1128, 1134, 1148, 1159, 1180, 1184, 1190, 1214, 1238, 1242, 1271, 1271, 1281, 1288, 1307, 1322, 1329, 1343, 1354, 1362, 1373, 1378, 1386, 1389, 1396, 1398, 1408, 1415, 1419, 1420, 1440, 1447, 1461, 1474, 1480, 1485, 1487, 1487, 1490, 1490, 1492, 1500, 1506, 1508, 1508, 1514, 1516, 1516, 1520, 1566, 1640, 1706, 2982, 2988, 3002, 3008, 3011, 3017, 3021, 3022, 3028, 3030, 3039, 3041, 3059, 3063, 3066, 3069, 3074, 3081, 3086, 3094, 3098, 3098, 3108, 3116, 3136, 3153, 3178, 3182, 3447
Zero-point energy: 12.441 eV
Entropy at 298.15 K (vibrations below 60 cm^-1 counted as 60): 711.3 J/(mol K)
Rotational constants (GHz): 0.547, 0.078, 0.072

## NC(=O)c1cc(C=O)[nH]n1, C5H5N3O2

Frequencies (harmonic, cm-1): 68, 89, 131, 202, 230, 234, 296, 349, 503, 541, 569, 616, 648, 680, 706, 778, 787, 864, 996, 1009, 1042, 1096, 1122, 1214, 1307, 1339, 1390, 1427, 1488, 1522, 1592, 1623, 1740, 1766, 2995, 3282, 3607, 3652, 3750
Zero-point energy: 2.929 eV
Entropy at 298.15 K (vibrations below 60 cm^-1 counted as 60): 392.2 J/(mol K)
Rotational constants (GHz): 4.570, 0.722, 0.623

## Br[C@H](Cc1nnsn1)n1cnnn1, C4H4BrN7S

Frequencies (harmonic, cm-1): 30, 38, 41, 84, 108, 175, 201, 272, 304, 332, 512, 551, 614, 647, 677, 689, 723, 727, 797, 832, 865, 875, 957, 979, 1010, 1024, 1084, 1108, 1164, 1189, 1198, 1220, 1277, 1331, 1340, 1346, 1381, 1470, 1477, 1509, 1511, 3081, 3146, 3162, 3290
Zero-point energy: 2.873 eV
Entropy at 298.15 K (vibrations below 60 cm^-1 counted as 60): 456.8 J/(mol K)
Rotational constants (GHz): 0.868, 0.341, 0.275